Enthalpies of homolysis (computed, gas phase, 298.15 K, ±2 kJ/mol)

COc1ccnc(C(N)=O)n1:

bond: radicals formed; enthalpy of homolysis (kJ/mol)
- C-O: [CH3] + NC(=O)c1nccc([O])n1; 344.4
- C-C: COc1ccn[c]n1 + N[C]=O; 406.7
- C-H: [CH2]Oc1ccnc(C(N)=O)n1 + [H]; 415.7
- C-N: COc1ccnc([C]=O)n1 + [NH2]; 430.7
- C-O: C[O] + NC(=O)c1n[c]ccn1; 449.1
- C-H: COc1c[c]nc(C(N)=O)n1 + [H]; 454.4
- N-H: COc1ccnc(C([NH])=O)n1 + [H]; 483.6
- C-H: COc1[c]cnc(C(N)=O)n1 + [H]; 486.0

CCc1cnc(O)nc1:

- C-C: [CH3] + [CH2]c1cnc(O)nc1; 328.2
- C-H: C[CH]c1cnc(O)nc1 + [H]; 369.4
- O-H: CCc1cnc([O])nc1 + [H]; 423.5
- C-H: [CH2]Cc1cnc(O)nc1 + [H]; 426.1
- C-C: [CH2]C + Oc1nc[c]cn1; 441.2
- C-H: CCc1[c]nc(O)nc1 + [H]; 447.7
- C-O: CCc1cn[c]nc1 + [OH]; 492.3

CC(=O)NC(C=O)Cc1ccc(Cl)cc1:

- C-C: CC(=O)N[CH]C=O + [CH2]c1ccc(Cl)cc1; 244.2
- C-C: CC(=O)N[CH]Cc1ccc(Cl)cc1 + [CH]=O; 326.6
- C-H: CC(=O)N[C](C=O)Cc1ccc(Cl)cc1 + [H]; 338.1
- C-N: CC([NH])=O + O=C[CH]Cc1ccc(Cl)cc1; 368.6
- C-C: [CH3] + O=[C]NC(C=O)Cc1ccc(Cl)cc1; 374.3
- C-H: CC(=O)NC([CH]c1ccc(Cl)cc1)C=O + [H]; 378.7
- C-H: CC(=O)NC([C]=O)Cc1ccc(Cl)cc1 + [H]; 382.8
- C-Cl: CC(=O)NC(C=O)Cc1cc[c]cc1 + [Cl]; 405.0
- C-N: C[C]=O + [NH]C(C=O)Cc1ccc(Cl)cc1; 415.5
- C-H: [CH2]C(=O)NC(C=O)Cc1ccc(Cl)cc1 + [H]; 418.2
- C-C: [CH2]C(C=O)NC(C)=O + Clc1cc[c]cc1; 440.8
- N-H: CC(=O)[N]C(C=O)Cc1ccc(Cl)cc1 + [H]; 457.6
- C-H: CC(=O)NC(C=O)Cc1[c]cc(Cl)cc1 + [H]; 471.6
- C-H: CC(=O)NC(C=O)Cc1c[c]c(Cl)cc1 + [H]; 478.9

CSCCOc1ccccc1:

- C-O: [CH2]CSC + [O]c1ccccc1; 276.4
- C-S: [CH3] + [S]CCOc1ccccc1; 306.9
- C-S: C[S] + [CH2]COc1ccccc1; 307.2
- C-C: [CH2]SC + [CH2]Oc1ccccc1; 334.8
- C-H: CS[CH]COc1ccccc1 + [H]; 390.1
- C-H: [CH2]SCCOc1ccccc1 + [H]; 391.3
- C-H: CSC[CH]Oc1ccccc1 + [H]; 395.1
- C-O: CSCC[O] + [c]1ccccc1; 423.9
- C-H: CSCCOc1c[c]ccc1 + [H]; 470.3
- C-H: CSCCOc1[c]cccc1 + [H]; 471.1
- C-H: CSCCOc1cc[c]cc1 + [H]; 475.6